**Calculated vibrations of C#CC/C=C/N[C@@H](C#CC)C=C, C11H13N (gas phase, harmonic)**

Harmonic vibrations (cm^-1): 6, 33, 50, 65, 96, 118, 129, 161, 190, 250, 277, 314, 324, 330, 348, 403, 496, 532, 579, 605, 639, 649, 659, 717, 773, 823, 882, 954, 956, 974, 980, 1020, 1033, 1056, 1058, 1073, 1087, 1184, 1225, 1238, 1291, 1317, 1329, 1346, 1362, 1378, 1419, 1445, 1483, 1492, 1493, 1506, 1694, 1730, 2176, 2312, 3021, 3026, 3049, 3054, 3123, 3124, 3152, 3174, 3181, 3184, 3248, 3463, 3582
Zero-point energy: 5.607 eV
Entropy at 298.15 K (vibrations below 60 cm^-1 counted as 60): 500.1 J/(mol K)
Rotational constants (GHz): 1.344, 0.455, 0.367